**Computed conformers of O=[N+]([O-])N1CC[C@@H](Cl)C1 (gas phase, atoms numbered as in the SMILES, hydrogens last, ±0.004 eV)**

conformer,shape,energy above the lowest (eV)
1,O1-N2-N4-C5 159°,0.000
2,O1-N2-N4-C5 -18°,0.023